Enthalpies of isomers, computed (isolated molecules, 298.15 K):

**C14H16FN3O4S (±0.04 eV)**

isomer: relative enthalpy (eV)
CC(=O)Nc1ncc2c(n1)CO[C@H]1[C@@H](S)CO[C@H](F)[C@@]21C(C)=O: 0.000
C[C@H](NS(=O)(=O)[C@H]1CCc2ccccc2C1)Oc1nonc1F: 2.896

**C7H9NO4 (±0.02 eV)**

O=C(O)C[C@H]1C[C@H]1/C=C/[N+](=O)[O-]: 4.251
C#CCOC(=O)OCNC(C)=O: 1.968
CC(=O)C/C=N\C(=O)CC(=O)O: 0.672
COC(=O)Cc1cnc(OC)o1: 1.411
CC(=O)N/C=C\C(=O)CC(=O)O: 0.000

**C9H17N (±0.009 eV)**

C=C[C@H]1CCCC[C@@H]1CN: 0.000
C=C[C@H]1CCCC[C@H]1CN: 0.105

**C8H13NO2S (±0.01 eV)**

C[S@](=O)[C@H](CN)Cc1ccco1: 0.000
C[S@](=O)[C@@H](CN)Cc1ccco1: 0.006

**C4H5FN2O3 (±0.02 eV)**

O=C1C[C@H](F)CN1[N+](=O)[O-]: 0.782
O=C1C[C@H]([N+](=O)[O-])CN1F: 2.133
ON[C@H](O)c1ncc(F)o1: 0.000

**C11H22N2S (±0.01 eV)**

C1CC[C@H](SC[C@@H]2CCNC2)CNC1: 0.028
C1CC[C@H](SC[C@H]2CCNC2)CNC1: 0.000

**C10H12O3 (±0.02 eV)**

O=CC[C@H](O)COc1ccccc1: 1.244
O=C(O)[C@H](CO)Cc1ccccc1: 0.000
O=C[C@H](CCO)Oc1ccccc1: 1.423
O=CC[C@H](CO)Oc1ccccc1: 1.321
COC(=O)OCCc1ccccc1: 0.298
CC(=O)C[C@H](C=O)Cc1ccco1: 1.374

**C5H11BO2S2 (±0.02 eV)**

OB(O)CSSCC1CC1: 0.409
C=C(C)CSSCB(O)O: 0.000
C=CCCSSCB(O)O: 0.168